Vibrations (calculated, isolated molecules, harmonic)

**Nc1ccc(N[C@@H](O)C(=O)O)cc1, C8H10N2O3**

Frequencies (harmonic, cm-1): 45, 60, 78, 105, 172, 229, 232, 285, 333, 359, 391, 412, 418, 493, 507, 529, 541, 607, 649, 661, 692, 727, 741, 746, 814, 821, 841, 865, 938, 952, 961, 1024, 1032, 1098, 1148, 1188, 1201, 1228, 1274, 1280, 1301, 1313, 1349, 1361, 1402, 1418, 1466, 1541, 1564, 1647, 1660, 1682, 1848, 3008, 3169, 3175, 3185, 3199, 3560, 3561, 3660, 3683, 3789
Zero-point energy: 4.973 eV
Entropy at 298.15 K (vibrations below 60 cm^-1 counted as 60): 453.9 J/(mol K)
Rotational constants (GHz): 2.418, 0.354, 0.320

**O=C(O)[C@@H](Br)NCl, C2H3BrClNO2**

Frequencies (harmonic, cm-1): 65, 102, 151, 175, 264, 267, 482, 553, 646, 669, 692, 814, 874, 1008, 1144, 1162, 1217, 1296, 1393, 1460, 1827, 3162, 3459, 3765
Zero-point energy: 1.652 eV
Entropy at 298.15 K (vibrations below 60 cm^-1 counted as 60): 378.3 J/(mol K)
Rotational constants (GHz): 1.984, 0.942, 0.716

**O=C(O)[C@@H](CCO)NC1CCC1, C8H15NO3**

Frequencies (harmonic, cm-1): 40, 44, 53, 78, 116, 159, 180, 209, 260, 293, 354, 364, 382, 462, 528, 559, 592, 638, 748, 783, 795, 825, 852, 892, 916, 934, 936, 953, 967, 996, 1020, 1067, 1094, 1120, 1152, 1155, 1186, 1203, 1227, 1240, 1250, 1255, 1258, 1268, 1280, 1296, 1317, 1328, 1362, 1394, 1399, 1451, 1461, 1469, 1481, 1491, 1502, 1518, 1538, 1832, 2982, 3031, 3041, 3052, 3060, 3066, 3076, 3082, 3111, 3122, 3126, 3142, 3426, 3500, 3860
Zero-point energy: 6.397 eV
Entropy at 298.15 K (vibrations below 60 cm^-1 counted as 60): 468.0 J/(mol K)
Rotational constants (GHz): 1.359, 0.581, 0.483